Tautomers (computed, gas phase, 298.15 K, ±0.5 kcal/mol):

tautomer A: tautomer B | ΔH (A to B) (kcal/mol) | ΔG (A to B) (kcal/mol)
COC(=O)NC(=O)NCF: COC(=O)NC(O)=NCF | 17.7 | 17.9
COC(=O)NC(=O)NCF: COC(O)=NC(O)=NCF | 26.8 | 27.4
COC(=O)NC(=O)NCF: COC(=O)N=C(O)NCF | 11.2 | 11.7
COC(=O)NC(=O)NCF: COC(O)=NC(=O)NCF | 11.2 | 11.7
Nc1cc2cccc(C=O)c2[nH]1: NC1=Nc2c(C=O)cccc2C1 | 4.2 | 3.9
Nc1cc2cccc(C=O)c2[nH]1: NC1=CC2=CC=CC(C=O)C2=N1 | 37.5 | 36.6
Nc1cc2cccc(C=O)c2[nH]1: N=C1C=C2C=CCC(C=O)=C2N1 | 22.9 | 22.9
Nc1cc2cccc(C=O)c2[nH]1: N=C1C=C2C=CCC(=CO)C2=N1 | 33.3 | 33.4
COC(=O)c1ccc(C2CC2)cc1[N+](=O)[O-]: COC(=O)C1C=CC(=C2CC2)C=C1[N+](=O)[O-] | 31.4 | 31.0
COC(=O)c1ccc(C2CC2)cc1[N+](=O)[O-]: COC(O)=c1ccc(=C2CC2)cc1[N+](=O)[O-] | 46.7 | 46.5
CC(C)(CC(N)=O)C(=O)O: CC(C)(C=C(N)O)C(=O)O | 24.1 | 24.4
CC(C)(CC(N)=O)C(=O)O: CC(C)(CC(=N)O)C(=O)O | 12.3 | 12.8
COC(=O)c1cccnc1C(N)=O: COC(=O)c1cccnc1C(=N)O | 14.6 | 14.7
COc1ccc(CC(C)=O)[nH]1: COc1ccc(C=C(C)O)[nH]1 | 6.2 | 6.6
COc1ccc(CC(C)=O)[nH]1: C=C(O)Cc1ccc(OC)[nH]1 | 11.5 | 12.0
CC(=O)NCN=CCO: C=C(O)NCN=CCO | 25.6 | 26.3
CC(=O)NCN=CCO: CC(O)=NCN=CCO | 14.3 | 14.3
NCC(=O)NCC(=O)O: NCC(O)=NCC(=O)O | 12.0 | 11.6
NCC(=O)NCC(=O)O: NC=C(O)NC=C(O)O | 43.6 | 43.2
NCC(=O)NCC(=O)O: NCC(=O)NC=C(O)O | 18.3 | 18.5
NCC(=O)NCC(=O)O: N=CC(O)NC=C(O)O | 49.7 | 49.6
NC(=O)CCC(=O)[SiH3]: NC(O)=CC=C(O)[SiH3] | 22.4 | 23.2
NC(=O)CCC(=O)[SiH3]: N=C(O)CC=C(O)[SiH3] | 16.7 | 17.3
NC(=O)CCC(=O)[SiH3]: NC(=O)CC=C(O)[SiH3] | 2.2 | 2.7
NC(=O)CCC(=O)[SiH3]: NC(O)=CCC(=O)[SiH3] | 20.7 | 21.1
COC1CN(NC(C)=O)CCO1: C=C(O)NN1CCOC(OC)C1 | 21.3 | 22.3
COC1CN(NC(C)=O)CCO1: COC1CN(N=C(C)O)CCO1 | 3.3 | 4.0
CS(=O)(=O)c1cccc(OCC(=O)O)c1: CS(=O)(=O)c1cccc(OC=C(O)O)c1 | 23.8 | 23.2
COC(=O)C=C(O)CC(F)(F)F: COC(=O)CC(=O)CC(F)(F)F | 1.8 | 1.1
COC(=O)C=C(O)CC(F)(F)F: COC(O)=CC(O)=CC(F)(F)F | 28.0 | 28.1
COC(=O)C=C(O)CC(F)(F)F: COC(=O)CC(O)=CC(F)(F)F | 10.1 | 9.8